Enthalpies of isomers, computed (isolated molecules, 298.15 K):

C17H32O2S (±4 kJ/mol)

isomer: relative enthalpy (kJ/mol)
CCO[C@H]1[C@@H](CO)CCC[C@H]1SC1CCCCCCC1: 0
CCO[C@H]1[C@H](CCO)CC[C@H]1[C@H](C)[C@H]1CCCSCC1: 10

C9H18F2N3P (±1 kJ/mol)

CP(C)[C@]12CCNC[C@H]1NCN2C(F)F: 0
CP(C)[C@]12CCNC[C@@H]1NCN2C(F)F: 19

C11H18F2N5O2P (±4 kJ/mol)

C[C@H]([C@@H](C)C(F)(F)c1nc(CN)nc(P(C)C)n1)[N+](=O)[O-]: 0
CP(C)[C@H]1CN(C(F)F)[C@@](COc2cnncn2)(NO)C1: 51

C5H6N2O2 (±1.7 kJ/mol)

C#CCNC(=O)NC=O: 0
N#CCC(=N)OCC=O: 17
C#CNC(=O)N[C@H]1CO1: 159

C6H8Cl2 (±1.5 kJ/mol)

CC#CC[C@H](Cl)CCl: 0
C#CCC[C@H](Cl)CCl: 13

C16H19N3O (±1.3 kJ/mol)

O=C([C@H]1CCCN1)[C@H]1CCCc2c1ccc1[nH]ncc21: 0
O=C([C@H]1CCCN1)[C@@H]1CCCc2c1ccc1[nH]ncc21: 0